A distorted molecule: calculated positions (Å), displacements from the relaxed shape (Å), forces (eV/Å, ±0.009) and work on the way back, half of force times distance (eV); atoms in the order of the SMILES, hydrogens last

NC(=O)CC(=O)[C@@H](O)OC(F)(F)F

atom x y z dx dy dz Fx Fy Fz work
N1 1.188 0.637 2.919 -0.111 -0.089 -0.003 8.612 6.543 -2.462 0.765
C2 0.348 -0.107 2.355 0.104 -0.055 -0.230 -6.625 -0.568 9.977 1.476
O3 -0.544 -0.398 3.380 0.019 0.082 -0.004 1.595 -0.985 -5.522 0.014
C4 0.322 -0.444 0.997 0.168 0.013 -0.119 -7.628 -1.405 0.741 0.694
C5 0.530 0.502 0.017 0.101 -0.112 -0.083 0.788 6.378 -1.073 0.273
O6 1.399 1.435 0.130 0.117 -0.033 -0.076 -2.860 -3.322 -1.128 0.070
C7 -0.567 0.593 -1.216 -0.173 0.020 -0.024 22.657 -2.428 2.522 2.014
O8 -0.150 1.546 -1.831 -0.029 -0.089 0.167 -7.068 3.451 -7.539 0.681
O9 -0.011 -0.667 -1.836 -0.016 0.016 -0.058 -4.168 -1.209 0.121 -0.020
C10 -1.093 -1.289 -2.410 -0.142 0.037 0.068 2.158 -2.560 -4.472 0.353
F11 -2.227 -1.755 -1.679 -0.274 -0.025 0.006 3.137 2.121 -1.671 0.461
F12 -0.512 -2.406 -3.033 -0.104 -0.018 0.002 -1.533 1.095 1.740 -0.072
F13 -1.453 -0.551 -3.597 0.038 0.014 -0.173 -0.703 -0.920 3.311 0.306
H14 1.325 1.095 3.827 -0.008 0.036 -0.042 -1.509 -1.436 -0.377 0.012
H15 1.854 1.209 2.236 0.051 -0.009 0.032 -1.504 -1.810 1.535 0.006
H16 -0.811 -0.953 0.904 0.015 -0.055 -0.052 2.783 1.304 -0.027 0.014
H17 0.879 -1.219 0.907 -0.012 0.027 -0.033 3.911 -5.245 -0.990 0.078
H18 -1.378 0.469 -1.087 0.085 -0.066 -0.108 -18.926 -2.381 3.295 0.904
H19 0.560 2.008 -1.726 -0.170 0.013 -0.014 6.882 3.380 2.019 0.577

Sum of the work: 8.606 eV. Energy above the relaxed shape: 8.351 eV